Reaction enthalpies from bond strengths (computed, gas phase, 298.15 K, bond dissociation enthalpies in kJ/mol, machine-learned potential, ±2 kJ/mol)

CSC1CCCCSC1 + [H][H] → CS + C1CCCSCC1: ΔH -34.2 kJ/mol
  broken: S-C in CSC1CCCCSC1 293.7, H-H in [H][H] 435.4
  formed: S-H in CS 360.3, C-H in C1CCCSCC1 403.0